**Computed electron affinities of radicals (gas phase, 298.15 K, from a machine-learned potential, ±2 kJ/mol)**

{"radical": "COC(=O)[CH]NC(=O)NC[N+](=O)[O-]", "anion": "COC(=O)[CH-]NC(=O)NC[N+](=O)[O-]", "electron_affinity_kj_per_mol": 204.7}
{"radical": "COC(=O)C[N]C(=O)NC[N+](=O)[O-]", "anion": "COC(=O)C[N-]C(=O)NC[N+](=O)[O-]", "electron_affinity_kj_per_mol": 319.2}
{"radical": "COC(=O)CNC(=O)[N]C[N+](=O)[O-]", "anion": "COC(=O)CNC(=O)[N-]C[N+](=O)[O-]", "electron_affinity_kj_per_mol": 329.9}